**Calculated electron affinities of radicals (isolated molecules, 298.15 K, from a machine-learned potential, ±2 kJ/mol)**

radical                   anion                      electron affinity (kJ/mol)
C=CCN(C)C(=O)[CH]N(C)C    C=CCN(C)C(=O)[CH-]N(C)C    108.2
[CH2]C(=O)NC1CC1c1ccccc1  [CH2-]C(=O)NC1CC1c1ccccc1  171.3
[CH2]C(=O)NCOCOC(C)=O     [CH2-]C(=O)NCOCOC(C)=O     176.3
CO[C](C=O)C=COC(F)(F)F    CO[C-](C=O)C=COC(F)(F)F    198.1
CC(C)COC(=O)[CH]Br        CC(C)COC(=O)[CH-]Br        199.2
C#CCC#CC[O]               C#CCC#CC[O-]               205.5
O=C(O)[CH]OC(=O)CO        O=C(O)[CH-]OC(=O)CO        219.3
O=C(O)COC(=O)[CH]O        O=C(O)COC(=O)[CH-]O        220.8
[CH2]C(=O)OCOCNC(C)=O     [CH2-]C(=O)OCOCNC(C)=O     244.4
CC(=O)[N]C1CC1c1ccccc1    CC(=O)[N-]C1CC1c1ccccc1    258.1
CC(=O)[N]COCOC(C)=O       CC(=O)[N-]COCOC(C)=O       300.7
[C]#CCC#CCO               [C-]#CCC#CCO               306.5
[C]#Cc1cccnc1C(C)C        [C-]#Cc1cccnc1C(C)C        329.7
[O]C(=O)COC(=O)CO         O=C([O-])COC(=O)CO         392.2